Electron affinities of radicals (calculated, gas phase, 298.15 K, ±2 kJ/mol)

radical	anion	electron affinity (kJ/mol)
COC(=O)[CH]NC(=O)OCOC(C)=O	COC(=O)[CH-]NC(=O)OCOC(C)=O	169
[CH2]C(=O)OCOC(=O)NCC(=O)OC	[CH2-]C(=O)OCOC(=O)NCC(=O)OC	217
COC(=O)C[N]C(=O)OCOC(C)=O	COC(=O)C[N-]C(=O)OCOC(C)=O	315